Computed conformers (gas phase, atoms numbered as in the SMILES, hydrogens last, from a machine-learned potential, ±0.1 kcal/mol)

FC(F)Nc1cnon1

| conformer | shape | relative energy (kcal/mol) |
| --- | --- | --- |
| 1 | F1-C2-N4-C5 65°; C2-N4-C5-C6 -34° | 0.00 |
| 2 | F1-C2-N4-C5 -164°; C2-N4-C5-C6 -171° | 0.31 |
| 3 | F1-C2-N4-C5 68°; C2-N4-C5-C6 22° | 1.15 |
| 4 | F1-C2-N4-C5 55°; C2-N4-C5-C6 -168° | 3.63 |

FC(F)Nc1nccnc1S

| conformer | shape | relative energy (kcal/mol) |
| --- | --- | --- |
| 1 | F1-C2-N4-C5 165°; C2-N4-C5-N6 -11°; N9-C10-S11-H16 11° | 0.00 |
| 2 | F1-C2-N4-C5 166°; C2-N4-C5-N6 -11°; N9-C10-S11-H16 -142° | 1.12 |
| 3 | F1-C2-N4-C5 74°; C2-N4-C5-N6 -116°; N9-C10-S11-H16 3° | 3.09 |

FC(F)O[C@@H](c1ccccc1)[C@@]12CCCC[C@H]1CCO2

| conformer | shape | relative energy (kcal/mol) |
| --- | --- | --- |
| 1 | F1-C2-O4-C5 -174°; C2-O4-C5-C6 68°; O4-C5-C6-C7 -130°; O4-C5-C12-C13 52°; C5 on C12 axial; O20 on C12 equatorial; C18 on C17 equatorial | 0.00 |
| 2 | F1-C2-O4-C5 74°; C2-O4-C5-C6 76°; O4-C5-C6-C7 29°; O4-C5-C12-C13 -71°; C5 on C12 axial; O20 on C12 equatorial; C18 on C17 equatorial | 0.19 |
| 3 | F1-C2-O4-C5 -89°; C2-O4-C5-C6 76°; O4-C5-C6-C7 48°; O4-C5-C12-C13 50°; C5 on C12 axial; O20 on C12 equatorial; C18 on C17 equatorial | 2.17 |

FC(F)O[C@@H](c1ccccc1)[C@]12CCCC[C@@H]1CCO2

| conformer | shape | relative energy (kcal/mol) |
| --- | --- | --- |
| 1 | F1-C2-O4-C5 68°; C2-O4-C5-C6 66°; O4-C5-C6-C7 53°; O4-C5-C12-C13 179°; C5 on C12 axial; O20 on C12 equatorial; C18 on C17 equatorial | 0.00 |
| 2 | F1-C2-O4-C5 65°; C2-O4-C5-C6 94°; O4-C5-C6-C7 53°; O4-C5-C12-C13 -174°; C5 on C12 axial; O20 on C12 equatorial; C18 on C17 equatorial | 0.73 |
| 3 | F1-C2-O4-C5 142°; C2-O4-C5-C6 68°; O4-C5-C6-C7 52°; O4-C5-C12-C13 179°; C5 on C12 axial; O20 on C12 equatorial; C18 on C17 equatorial | 2.18 |
| 4 | F1-C2-O4-C5 -148°; C2-O4-C5-C6 -41°; O4-C5-C6-C7 93°; O4-C5-C12-C13 178°; C5 on C12 axial; O20 on C12 equatorial; C18 on C17 equatorial | 3.61 |
| 5 | F1-C2-O4-C5 61°; C2-O4-C5-C6 98°; O4-C5-C6-C7 34°; O4-C5-C12-C13 -58°; C5 on C12 axial; O20 on C12 equatorial; C18 on C17 equatorial | 5.02 |

FC(F)O[C@@H]1CCS1

| conformer | shape | relative energy (kcal/mol) |
| --- | --- | --- |
| 1 | F1-C2-O4-C5 68°; C2-O4-C5-C6 169° | 0.00 |
| 2 | F1-C2-O4-C5 -173°; C2-O4-C5-C6 172° | 0.60 |
| 3 | F1-C2-O4-C5 55°; C2-O4-C5-C6 -102° | 0.67 |
| 4 | F1-C2-O4-C5 55°; C2-O4-C5-C6 -99° | 0.99 |
| 5 | F1-C2-O4-C5 171°; C2-O4-C5-C6 66° | 1.28 |

FC(F)OCc1ccccc1C(F)F

| conformer | shape | relative energy (kcal/mol) |
| --- | --- | --- |
| 1 | F1-C2-O4-C5 57°; C2-O4-C5-C6 178°; O4-C5-C6-C7 106°; C10-C11-C12-F13 -12° | 0.00 |
| 2 | F1-C2-O4-C5 -174°; C2-O4-C5-C6 159°; O4-C5-C6-C7 128°; C10-C11-C12-F13 12° | 0.69 |
| 3 | F1-C2-O4-C5 -58°; C2-O4-C5-C6 -176°; O4-C5-C6-C7 22°; C10-C11-C12-F13 122° | 0.72 |
| 4 | F1-C2-O4-C5 56°; C2-O4-C5-C6 -99°; O4-C5-C6-C7 -14°; C10-C11-C12-F13 115° | 0.84 |
| 5 | F1-C2-O4-C5 -171°; C2-O4-C5-C6 69°; O4-C5-C6-C7 -117°; C10-C11-C12-F13 -115° | 1.01 |